# Calculated electron affinities of radicals (isolated molecules, 298.15 K, ±0.02 eV)

radical: anion, electron affinity (eV)
- [O]CN1C=CC=CC1: [O-]CN1C=CC=CC1, 2.481
- [CH2]C(=O)c1cc(F)nc(C(N)=O)c1: [CH2-]C(=O)c1cc(F)nc(C(N)=O)c1, 2.671
- CC(=O)c1cc(F)nc(C([NH])=O)c1: CC(=O)c1cc(F)nc(C([NH-])=O)c1, 3.370
- CC(C)OC(=O)[CH]Cc1ccccc1: CC(C)OC(=O)[CH-]Cc1ccccc1, 1.856